Acidities (computed, isolated molecules, 298.15 K, from a machine-learned potential, ±0.02 eV):

N#Cc1[nH]cc2ccncc12

ion formed: atom | deprotonation enthalpy (eV)
- N#Cc1[n-]cc2ccncc12: N | 14.002

N#Cc1[nH]cnc1NO

- N#Cc1[n-]cnc1NO: N | 14.156
- N#Cc1[nH]cnc1[N-]O: N | 15.122
- N#Cc1[nH]cnc1N[O-]: O | 15.421

N#Cc1c(F)c(SCCN)nc(NCc2nnno2)c1C(F)(F)F

- N#Cc1c(F)c(SCCN)nc([N-]Cc2nnno2)c1C(F)(F)F: N | 14.154

N#Cc1c(S(N)(=O)=O)nsc1F

- N#Cc1c(S([NH-])(=O)=O)nsc1F: N | 14.246

N#Cc1c[nH]c(S(=O)(=O)NC(OCC[N+](=O)[O-])C(F)(F)F)n1

- N#Cc1c[n-]c(S(=O)(=O)NC(OCC[N+](=O)[O-])C(F)(F)F)n1: N | 13.317
- N#Cc1c[nH]c(S(=O)(=O)[N-]C(OCC[N+](=O)[O-])C(F)(F)F)n1: N | 13.661
- N#Cc1c[nH]c(S(=O)(=O)NC(OC[CH-][N+](=O)[O-])C(F)(F)F)n1: C | 13.747

N#Cc1c[nH]nc1Cl

- N#Cc1c[n-]nc1Cl: N | 14.148

N#Cc1cc(C(=O)N(B(O)O)c2cncs2)c(Cl)c(C(N)(F)F)c1

- N#Cc1cc(C(=O)N(B([O-])O)c2cncs2)c(Cl)c(C(N)(F)F)c1: O | 14.175
- N#Cc1cc(C(=O)N(B(O)O)c2cncs2)c(Cl)c(C([NH-])(F)F)c1: N | 15.010